Conformers, calculated (isolated molecules, atoms numbered as in the SMILES, hydrogens last, from a machine-learned potential, ±0.004 eV)

**O=CCSSCCc1ccccc1**

conformer: shape | relative energy (eV)
- 1: O1-C2-C3-S4 134°; C2-C3-S4-S5 69°; C3-S4-S5-C6 86°; S4-S5-C6-C7 -119°; S5-C6-C7-C8 66° | 0.000
- 2: O1-C2-C3-S4 4°; C2-C3-S4-S5 -82°; C3-S4-S5-C6 87°; S4-S5-C6-C7 56°; S5-C6-C7-C8 -180° | 0.021
- 3: O1-C2-C3-S4 -109°; C2-C3-S4-S5 85°; C3-S4-S5-C6 -79°; S4-S5-C6-C7 -50°; S5-C6-C7-C8 180° | 0.023
- 4: O1-C2-C3-S4 114°; C2-C3-S4-S5 -72°; C3-S4-S5-C6 89°; S4-S5-C6-C7 59°; S5-C6-C7-C8 62° | 0.027
- 5: O1-C2-C3-S4 -128°; C2-C3-S4-S5 59°; C3-S4-S5-C6 84°; S4-S5-C6-C7 68°; S5-C6-C7-C8 -179° | 0.030

**O=CCSSCF**

- 1: O1-C2-C3-S4 -129°; C2-C3-S4-S5 65°; C3-S4-S5-C6 86°; S4-S5-C6-F7 -74° | 0.000
- 2: O1-C2-C3-S4 -127°; C2-C3-S4-S5 -76°; C3-S4-S5-C6 -85°; S4-S5-C6-F7 74° | 0.015
- 3: O1-C2-C3-S4 4°; C2-C3-S4-S5 -74°; C3-S4-S5-C6 99°; S4-S5-C6-F7 79° | 0.041
- 4: O1-C2-C3-S4 -1°; C2-C3-S4-S5 -178°; C3-S4-S5-C6 -85°; S4-S5-C6-F7 75° | 0.045
- 5: O1-C2-C3-S4 -4°; C2-C3-S4-S5 -88°; C3-S4-S5-C6 77°; S4-S5-C6-F7 -89° | 0.053

**O=CCSSC[N+](=O)[O-]**

- 1: O1-C2-C3-S4 1°; C2-C3-S4-S5 -87°; C3-S4-S5-C6 79°; S4-S5-C6-N7 -94°; S5-C6-N7-O8 11° | 0.000
- 2: O1-C2-C3-S4 121°; C2-C3-S4-S5 -61°; C3-S4-S5-C6 -91°; S4-S5-C6-N7 83°; S5-C6-N7-O8 -87° | 0.030
- 3: O1-C2-C3-S4 123°; C2-C3-S4-S5 73°; C3-S4-S5-C6 91°; S4-S5-C6-N7 -86°; S5-C6-N7-O8 84° | 0.048
- 4: O1-C2-C3-S4 5°; C2-C3-S4-S5 -72°; C3-S4-S5-C6 98°; S4-S5-C6-N7 84°; S5-C6-N7-O8 95° | 0.052
- 5: O1-C2-C3-S4 -119°; C2-C3-S4-S5 57°; C3-S4-S5-C6 79°; S4-S5-C6-N7 64°; S5-C6-N7-O8 73° | 0.070

**O=[N+]([O-])CSSCCO**

- 1: O1-N2-C4-S5 -74°; N2-C4-S5-S6 -80°; C4-S5-S6-C7 105°; S5-S6-C7-C8 -76°; S6-C7-C8-O9 -61°; hydrogen bond O9-H···O3 2.12 Å | 0.000
- 2: O1-N2-C4-S5 -100°; N2-C4-S5-S6 -119°; C4-S5-S6-C7 82°; S5-S6-C7-C8 -107°; S6-C7-C8-O9 59°; hydrogen bond O9-H···O3 1.96 Å | 0.028
- 3: O1-N2-C4-S5 -109°; N2-C4-S5-S6 69°; C4-S5-S6-C7 84°; S5-S6-C7-C8 69°; S6-C7-C8-O9 61° | 0.084
- 4: O1-N2-C4-S5 -96°; N2-C4-S5-S6 83°; C4-S5-S6-C7 -90°; S5-S6-C7-C8 -66°; S6-C7-C8-O9 -178° | 0.086

**O=[N+]([O-])CSSCO**

- 1: O1-N2-C4-S5 -73°; N2-C4-S5-S6 104°; C4-S5-S6-C7 -88°; S5-S6-C7-O8 90°; S6-C7-O8-H13 -70°; hydrogen bond O8-H···O1 1.91 Å | 0.000
- 2: O1-N2-C4-S5 122°; N2-C4-S5-S6 104°; C4-S5-S6-C7 -90°; S5-S6-C7-O8 88°; S6-C7-O8-H13 -71°; hydrogen bond O8-H···O3 1.91 Å | 0.002
- 3: O1-N2-C4-S5 178°; N2-C4-S5-S6 83°; C4-S5-S6-C7 -85°; S5-S6-C7-O8 -45°; S6-C7-O8-H13 76°; hydrogen bond O8-H···O3 2.26 Å | 0.045
- 4: O1-N2-C4-S5 103°; N2-C4-S5-S6 -76°; C4-S5-S6-C7 98°; S5-S6-C7-O8 -58°; S6-C7-O8-H13 -55°; hydrogen bond O8-H···O1 2.23 Å | 0.066

**O=[N+]([O-])CSSCOc1ccccc1**

- 1: O1-N2-C4-S5 -148°; N2-C4-S5-S6 89°; C4-S5-S6-C7 -87°; S5-S6-C7-O8 74°; S6-C7-O8-C9 -176° | 0.000
- 2: O1-N2-C4-S5 76°; N2-C4-S5-S6 74°; C4-S5-S6-C7 86°; S5-S6-C7-O8 -63°; S6-C7-O8-C9 -71° | 0.016
- 3: O1-N2-C4-S5 -92°; N2-C4-S5-S6 -84°; C4-S5-S6-C7 93°; S5-S6-C7-O8 68°; S6-C7-O8-C9 72° | 0.033
- 4: O1-N2-C4-S5 -97°; N2-C4-S5-S6 77°; C4-S5-S6-C7 -92°; S5-S6-C7-O8 -169°; S6-C7-O8-C9 -82° | 0.054
- 5: O1-N2-C4-S5 -90°; N2-C4-S5-S6 -83°; C4-S5-S6-C7 92°; S5-S6-C7-O8 70°; S6-C7-O8-C9 -172° | 0.080